# Computed acidities (gas phase, 298.15 K, machine-learned potential, ±0.4 kcal/mol)

## O=[N+]([O-])CC(O)O

ion formed	atom	deprotonation enthalpy (kcal/mol)
O=[N+]([O-])[CH-]C(O)O	C	341.6
O=[N+]([O-])CC([O-])O	O	348.2

## O=CCCC(=O)Cl

ion formed	atom	deprotonation enthalpy (kcal/mol)
O=CC[CH-]C(=O)Cl	C	342.4
O=C[CH-]CC(=O)Cl	C	351.5